Distorted molecules, calculated positions (Å) and forces (eV/Å, ±0.009). Atoms in the order of the SMILES, hydrogens last

CP(C)CSC(=O)CN:

Energy above the relaxed shape: 3.18 eV

| atom | x (Å) | y (Å) | z (Å) | Fx (eV/Å) | Fy (eV/Å) | Fz (eV/Å) |
| --- | --- | --- | --- | --- | --- | --- |
| C1 | -0.18 | 2.72 | 1.73 | 8.41 | -1.82 | -3.73 |
| P2 | 0.49 | 1.02 | 2.28 | 4.65 | 2.53 | -0.69 |
| C3 | -0.74 | -0.06 | 1.99 | -8.51 | 4.55 | -1.20 |
| C4 | 1.56 | 0.56 | 0.73 | 1.87 | 1.26 | -0.05 |
| S5 | 0.73 | 0.65 | -0.90 | 0.26 | 1.01 | -0.01 |
| C6 | 0.24 | -1.02 | -1.14 | 0.99 | -0.05 | 2.48 |
| O7 | 0.62 | -1.78 | -0.23 | -1.56 | -0.22 | -2.73 |
| C8 | -0.65 | -1.23 | -2.40 | 0.75 | 1.19 | 0.20 |
| N9 | -0.64 | -2.60 | -2.82 | 2.88 | 2.95 | -5.34 |
| H10 | -0.79 | 2.94 | 2.42 | -4.98 | 2.25 | 4.80 |
| H11 | 0.82 | 3.44 | 1.77 | -2.76 | -1.77 | -0.10 |
| H12 | -0.51 | 2.60 | 0.73 | -0.72 | 0.36 | -0.84 |
| H13 | -1.34 | 0.10 | 0.97 | 1.25 | -0.13 | 1.67 |
| H14 | -0.58 | -1.01 | 2.02 | 1.44 | -5.84 | 0.62 |
| H15 | -1.61 | 0.22 | 2.79 | 1.84 | -0.86 | -1.60 |
| H16 | 2.51 | 1.22 | 0.63 | -1.86 | -0.40 | 0.21 |
| H17 | 2.06 | -0.41 | 0.76 | -0.84 | -0.01 | 0.37 |
| H18 | -0.16 | -0.53 | -3.27 | -1.53 | -1.63 | 2.16 |
| H19 | -1.68 | -0.83 | -2.09 | 1.39 | -0.58 | -0.74 |
| H20 | -0.76 | -3.27 | -2.18 | -0.60 | -2.71 | 3.49 |
| H21 | 0.32 | -2.75 | -3.28 | -2.34 | -0.07 | 1.05 |

Bond to hydrogen, length, relaxed length, force on H away from its neighbour:
C1–H10 0.95 1.09 7.23
C1–H11 1.23 1.09 -3.28
C1–H12 1.06 1.09 0.98
C3–H13 1.19 1.09 -2.07
C3–H14 0.96 1.09 6.01
C3–H15 1.21 1.09 -2.57
C4–H16 1.16 1.08 -1.77
C4–H17 1.09 1.09 -0.37
C8–H18 1.22 1.09 -3.09
C8–H19 1.15 1.09 -1.65
N9–H20 0.93 1.01 4.41
N9–H21 1.08 1.01 -2.53

CC(=O)O[C@H](O)CC(=O)C[S@](C)=O:

Energy above the relaxed shape: 1.29 eV

| atom | x (Å) | y (Å) | z (Å) | Fx (eV/Å) | Fy (eV/Å) | Fz (eV/Å) |
| --- | --- | --- | --- | --- | --- | --- |
| C1 | -1.04 | -3.95 | 0.07 | -1.50 | -2.71 | -2.77 |
| C2 | -0.15 | -3.02 | 0.76 | -2.28 | -1.48 | 0.02 |
| O3 | 0.80 | -3.39 | 1.39 | 1.13 | 1.01 | 0.43 |
| O4 | -0.70 | -1.83 | 0.63 | 2.76 | 2.72 | 1.18 |
| C5 | 0.25 | -0.75 | 1.27 | -2.99 | -1.13 | 2.29 |
| O6 | 0.14 | -0.87 | 2.69 | 1.31 | -1.86 | -0.93 |
| C7 | -0.36 | 0.56 | 0.91 | 1.01 | 0.12 | 0.16 |
| C8 | -0.22 | 0.84 | -0.58 | -2.18 | 2.79 | 3.69 |
| O9 | 0.44 | 0.24 | -1.32 | 2.32 | -2.58 | -2.72 |
| C10 | -0.86 | 2.14 | -0.97 | -1.87 | 0.30 | -1.45 |
| S11 | 0.23 | 3.52 | -0.77 | 1.30 | 0.64 | 2.85 |
| C12 | 1.52 | 3.06 | -1.87 | -0.74 | -3.33 | -0.51 |
| O13 | 0.82 | 3.41 | 0.66 | -0.91 | 0.23 | -2.26 |
| H14 | -0.96 | -3.78 | -1.06 | -0.16 | -0.08 | 1.55 |
| H15 | -2.15 | -3.92 | 0.28 | 1.40 | 0.61 | 0.06 |
| H16 | -0.78 | -5.03 | 0.21 | 0.14 | 1.00 | 0.11 |
| H17 | 1.22 | -0.98 | 0.95 | 1.16 | -0.20 | -0.79 |
| H18 | 0.63 | -1.72 | 2.93 | -1.07 | 1.85 | -0.61 |
| H19 | 0.16 | 1.38 | 1.51 | -0.59 | -0.76 | -0.96 |
| H20 | -1.40 | 0.53 | 1.24 | -0.17 | 0.16 | -0.11 |
| H21 | -1.75 | 2.43 | -0.35 | 0.78 | -0.49 | -0.56 |
| H22 | -1.13 | 2.13 | -2.07 | 0.17 | -0.02 | 1.19 |
| H23 | 2.29 | 3.72 | -1.77 | 1.97 | 2.18 | 0.50 |
| H24 | 1.15 | 3.14 | -2.90 | 0.01 | -0.32 | 0.11 |
| H25 | 1.97 | 2.03 | -1.63 | -0.99 | 1.35 | -0.48 |

Bond to hydrogen, length, relaxed length, force on H away from its neighbour:
C1–H14 1.15 1.09 -1.55
C1–H15 1.13 1.09 -1.35
C1–H16 1.12 1.08 -0.92
C5–H17 1.05 1.09 1.36
O6–H18 1.01 0.96 -2.22
C7–H19 1.14 1.09 -1.32
C7–H20 1.09 1.09 0.12
C10–H21 1.12 1.09 -1.05
C10–H22 1.13 1.09 -1.20
C12–H23 1.02 1.09 2.95
C12–H24 1.10 1.09 -0.13
C12–H25 1.15 1.09 -1.70

O=C1[C@@H]([C@H]2CO2)CC[C@H]1c1ccccc1:

Energy above the relaxed shape: 0.51 eV

| atom | x (Å) | y (Å) | z (Å) | Fx (eV/Å) | Fy (eV/Å) | Fz (eV/Å) |
| --- | --- | --- | --- | --- | --- | --- |
| O1 | 1.61 | 0.17 | -1.61 | -1.05 | -2.00 | 1.61 |
| C2 | 1.06 | -0.66 | -0.86 | 0.87 | 1.61 | -0.48 |
| C3 | 1.77 | -1.71 | 0.06 | -0.06 | 1.80 | -0.65 |
| C4 | 2.50 | -0.99 | 1.18 | 0.55 | -0.61 | -0.78 |
| C5 | 3.13 | 0.35 | 1.07 | -2.37 | -1.48 | -0.97 |
| O6 | 1.86 | 0.10 | 1.76 | -0.32 | 0.93 | 0.41 |
| C7 | 0.64 | -2.56 | 0.56 | -0.44 | -1.39 | -0.02 |
| C8 | -0.59 | -1.66 | 0.65 | 0.85 | 1.12 | -0.86 |
| C9 | -0.44 | -0.78 | -0.63 | -0.54 | -0.49 | -0.51 |
| C10 | -1.22 | 0.50 | -0.65 | -1.06 | 1.17 | -1.08 |
| C11 | -2.23 | 0.76 | -1.63 | 1.61 | -1.34 | 1.28 |
| C12 | -2.92 | 1.94 | -1.64 | -0.67 | 0.25 | -0.76 |
| C13 | -2.61 | 2.91 | -0.73 | -0.15 | 0.78 | 1.06 |
| C14 | -1.65 | 2.69 | 0.29 | -1.33 | 1.49 | -1.54 |
| C15 | -0.96 | 1.54 | 0.27 | 1.56 | -3.49 | -0.11 |
| H16 | 2.50 | -2.21 | -0.56 | 0.39 | -0.48 | -0.09 |
| H17 | 2.91 | -1.70 | 1.90 | 0.18 | 0.04 | 0.18 |
| H18 | 3.90 | 0.55 | 1.71 | 1.71 | 0.62 | 1.27 |
| H19 | 3.00 | 0.88 | 0.15 | 0.19 | 0.19 | -0.20 |
| H20 | 0.88 | -3.04 | 1.51 | 0.06 | 0.04 | 0.19 |
| H21 | 0.45 | -3.39 | -0.15 | -0.01 | 0.37 | 0.17 |
| H22 | -0.50 | -0.98 | 1.49 | -0.19 | -0.19 | 0.26 |
| H23 | -1.54 | -2.18 | 0.66 | -0.13 | -0.16 | 0.15 |
| H24 | -0.76 | -1.41 | -1.49 | 0.00 | 0.29 | 0.35 |
| H25 | -2.45 | 0.01 | -2.36 | -0.08 | -0.36 | -0.29 |
| H26 | -3.71 | 2.08 | -2.41 | 0.56 | 0.14 | 0.59 |
| H27 | -3.15 | 3.85 | -0.75 | 0.04 | 0.06 | 0.06 |
| H28 | -1.36 | 3.44 | 0.97 | -0.10 | 0.72 | 0.53 |
| H29 | -0.15 | 1.32 | 0.96 | -0.09 | 0.38 | 0.23 |

Bond to hydrogen, length, relaxed length, force on H away from its neighbour:
C3–H16 1.08 1.09 0.54
C4–H17 1.09 1.08 0.16
C5–H18 1.02 1.08 2.21
C5–H19 1.07 1.09 0.24
C7–H20 1.09 1.08 0.16
C7–H21 1.11 1.09 -0.38
C8–H22 1.08 1.09 0.07
C8–H23 1.08 1.09 0.19
C9–H24 1.11 1.09 -0.43
C11–H25 1.07 1.08 0.47
C12–H26 1.11 1.09 -0.79
C13–H27 1.08 1.09 0.03
C14–H28 1.05 1.09 0.83
C15–H29 1.09 1.08 0.00